Isomers, calculated (isolated molecules, 298.15 K, from a machine-learned potential, ±0.2 kcal/mol):

C5H8BNO2

| isomer | relative enthalpy (kcal/mol) |
| --- | --- |
| N#CCC/C=C\B(O)O | 0.0 |
| N#CCC/C=C/B(O)O | 0.3 |

C6H13NS

| isomer | relative enthalpy (kcal/mol) |
| --- | --- |
| CSC/C=C/N(C)C | 30.6 |
| N[C@@H]1CCC[C@H](S)C1 | 1.0 |
| CCCC(=S)N(C)C | 14.1 |
| CS[C@@H]1CCCN1C | 17.1 |
| N[C@@H]1CCCC[C@H]1S | 0.0 |
| CC1CCN(S)CC1 | 19.5 |
| CSN1CC[C@@H](C)C1 | 21.4 |
| CN[C@@H]1CCCSC1 | 11.1 |

C7H9NO3

| isomer | relative enthalpy (kcal/mol) |
| --- | --- |
| CC(=O)/C=N\C(=O)C[C@@H]1CO1 | 2.3 |
| CC(=O)/C=N/C(=O)C[C@@H]1CO1 | 0.0 |